## Enthalpies of homolysis, computed (isolated molecules, 298.15 K, machine-learned potential, ±0.5 kcal/mol)

### Cc1cnc(CN)cn1

{"bond": "C-C", "radicals_formed": "methyl radical, [CH3] + NCc1cn[c]cn1", "enthalpy_of_homolysis_kcal_per_mol": 100.7}
{"bond": "C-C", "radicals_formed": "Cc1cn[c]cn1 + [CH2]N", "enthalpy_of_homolysis_kcal_per_mol": 92.7}
{"bond": "C-N", "radicals_formed": "[CH2]c1cnc(C)cn1 + amino radical, [NH2]", "enthalpy_of_homolysis_kcal_per_mol": 74.3}
{"bond": "C-H", "radicals_formed": "[CH2]c1cnc(CN)cn1 + hydrogen atom, [H]", "enthalpy_of_homolysis_kcal_per_mol": 90.6}
{"bond": "C-H", "radicals_formed": "Cc1[c]nc(CN)cn1 + hydrogen atom, [H]", "enthalpy_of_homolysis_kcal_per_mol": 106.7}
{"bond": "C-H", "radicals_formed": "Cc1cnc([CH]N)cn1 + hydrogen atom, [H]", "enthalpy_of_homolysis_kcal_per_mol": 76.0}
{"bond": "N-H", "radicals_formed": "Cc1cnc(C[NH])cn1 + hydrogen atom, [H]", "enthalpy_of_homolysis_kcal_per_mol": 100.3}
{"bond": "C-H", "radicals_formed": "Cc1cnc(CN)[c]n1 + hydrogen atom, [H]", "enthalpy_of_homolysis_kcal_per_mol": 106.6}

### Oc1ncc(Br)cn1

{"bond": "C-O", "radicals_formed": "hydroxyl radical, [OH] + Brc1cn[c]nc1", "enthalpy_of_homolysis_kcal_per_mol": 118.2}
{"bond": "C-Br", "radicals_formed": "Oc1nc[c]cn1 + bromine atom, [Br]", "enthalpy_of_homolysis_kcal_per_mol": 83.0}
{"bond": "O-H", "radicals_formed": "[O]c1ncc(Br)cn1 + hydrogen atom, [H]", "enthalpy_of_homolysis_kcal_per_mol": 101.5}
{"bond": "C-H", "radicals_formed": "Oc1n[c]c(Br)cn1 + hydrogen atom, [H]", "enthalpy_of_homolysis_kcal_per_mol": 108.2}

### NNCSC1CCCO1

{"bond": "N-N", "radicals_formed": "amino radical, [NH2] + [NH]CSC1CCCO1", "enthalpy_of_homolysis_kcal_per_mol": 66.2}
{"bond": "C-N", "radicals_formed": "[NH]N + [CH2]SC1CCCO1", "enthalpy_of_homolysis_kcal_per_mol": 63.0}
{"bond": "C-S", "radicals_formed": "[CH2]NN + [S]C1CCCO1", "enthalpy_of_homolysis_kcal_per_mol": 70.5}
{"bond": "C-S", "radicals_formed": "NNC[S] + [CH]1CCCO1", "enthalpy_of_homolysis_kcal_per_mol": 71.4}
{"bond": "N-H", "radicals_formed": "[NH]NCSC1CCCO1 + hydrogen atom, [H]", "enthalpy_of_homolysis_kcal_per_mol": 83.0}
{"bond": "N-H", "radicals_formed": "N[N]CSC1CCCO1 + hydrogen atom, [H]", "enthalpy_of_homolysis_kcal_per_mol": 79.6}
{"bond": "C-H", "radicals_formed": "NN[CH]SC1CCCO1 + hydrogen atom, [H]", "enthalpy_of_homolysis_kcal_per_mol": 91.7}
{"bond": "C-H", "radicals_formed": "NNCS[C]1CCCO1 + hydrogen atom, [H]", "enthalpy_of_homolysis_kcal_per_mol": 90.7}
{"bond": "C-H", "radicals_formed": "NNCSC1[CH]CCO1 + hydrogen atom, [H]", "enthalpy_of_homolysis_kcal_per_mol": 97.3}
{"bond": "C-H", "radicals_formed": "NNCSC1C[CH]CO1 + hydrogen atom, [H]", "enthalpy_of_homolysis_kcal_per_mol": 98.0}
{"bond": "C-H", "radicals_formed": "NNCSC1CC[CH]O1 + hydrogen atom, [H]", "enthalpy_of_homolysis_kcal_per_mol": 94.7}

### CN(C)C1CCCCN1

{"bond": "C-N", "radicals_formed": "methyl radical, [CH3] + C[N]C1CCCCN1", "enthalpy_of_homolysis_kcal_per_mol": 78.0}
{"bond": "C-N", "radicals_formed": "C[N]C + [CH]1CCCCN1", "enthalpy_of_homolysis_kcal_per_mol": 73.7}
{"bond": "C-H", "radicals_formed": "[CH2]N(C)C1CCCCN1 + hydrogen atom, [H]", "enthalpy_of_homolysis_kcal_per_mol": 93.9}
{"bond": "C-H", "radicals_formed": "CN(C)[C]1CCCCN1 + hydrogen atom, [H]", "enthalpy_of_homolysis_kcal_per_mol": 90.3}
{"bond": "C-H", "radicals_formed": "CN(C)C1[CH]CCCN1 + hydrogen atom, [H]", "enthalpy_of_homolysis_kcal_per_mol": 99.4}
{"bond": "C-H", "radicals_formed": "CN(C)C1C[CH]CCN1 + hydrogen atom, [H]", "enthalpy_of_homolysis_kcal_per_mol": 98.4}
{"bond": "C-H", "radicals_formed": "CN(C)C1CC[CH]CN1 + hydrogen atom, [H]", "enthalpy_of_homolysis_kcal_per_mol": 99.7}
{"bond": "C-H", "radicals_formed": "CN(C)C1CCC[CH]N1 + hydrogen atom, [H]", "enthalpy_of_homolysis_kcal_per_mol": 90.9}
{"bond": "N-H", "radicals_formed": "CN(C)C1CCCC[N]1 + hydrogen atom, [H]", "enthalpy_of_homolysis_kcal_per_mol": 94.0}